Relaxed molecules, calculated positions (Å). Atoms in the order of the SMILES, hydrogens last

## COC(C)(CC(F)F)OC

Angles: C1–O2–C3 115°, O2–C3–C4 113°, O2–C3–C5 104°, O2–C3–O9 111°, C4–C3–C5 114°, C4–C3–O9 105°, C5–C3–O9 111°, C3–C5–C6 114°, C5–C6–F7 111°, C5–C6–F8 109°, F7–C6–F8 106°, C3–O9–C10 116°

atom x y z
C1 -0.009 1.752 -1.502
O2 0.433 1.042 -0.357
C3 -0.187 -0.212 -0.150
C4 -0.076 -1.126 -1.355
C5 0.494 -0.763 1.100
C6 1.977 -0.972 0.958
F7 2.246 -2.069 0.195
F8 2.515 -1.219 2.185
O9 -1.575 -0.064 0.056
C10 -1.960 0.768 1.137
H11 -1.098 1.807 -1.536
H12 0.356 1.294 -2.422
H13 0.402 2.754 -1.417
H14 -0.375 -2.134 -1.077
H15 0.946 -1.154 -1.723
H16 -0.742 -0.776 -2.141
H17 0.033 -1.708 1.386
H18 0.362 -0.047 1.910
H19 2.499 -0.122 0.523
H20 -1.830 0.268 2.099
H21 -3.016 0.979 0.994
H22 -1.400 1.703 1.137

## CC(=O)ONC(=S)Nc1ccco1

Double bonds: C2=O3, C6=S7
Aromatic bonds: C9:C10, C9:O13, C10:C11, C11:C12, C12:O13

Angles: C1–C2–O3 127°, C1–C2–O4 110°, O3–C2–O4 123°, C2–O4–N5 113°, O4–N5–C6 113°, N5–C6–S7 118°, N5–C6–N8 114°, S7–C6–N8 128°, C6–N8–C9 127°, N8–C9–C10 137°, N8–C9–O13 112°, C10–C9–O13 112°, C9–C10–C11 105°, C10–C11–C12 107°, C11–C12–O13 110°, C9–O13–C12 106°

atom x y z
C1 3.194 0.258 -2.197
C2 1.892 0.992 -2.237
O3 1.717 2.151 -2.482
O4 0.862 0.132 -1.965
N5 -0.415 0.777 -1.994
C6 -1.069 0.769 -0.759
S7 -2.241 1.889 -0.487
N8 -0.695 -0.246 0.043
C9 -1.206 -0.566 1.290
C10 -2.209 -0.121 2.087
C11 -2.138 -0.945 3.262
C12 -1.113 -1.807 3.080
O13 -0.523 -1.587 1.864
H14 3.374 -0.112 -1.190
H15 3.988 0.936 -2.489
H16 3.159 -0.595 -2.870
H17 -0.281 1.726 -2.334
H18 0.058 -0.834 -0.278
H19 -2.892 0.672 1.865
H20 -2.775 -0.891 4.126
H21 -0.686 -2.596 3.667